Conformers (calculated, gas phase, atoms numbered as in the SMILES, hydrogens last, ±0.4 kJ/mol)

**O=C(CC(F)F)C[C@@H](O)OC(F)(F)F**

| conformer | shape | ΔE (kJ/mol) |
| --- | --- | --- |
| 1 | O1-C2-C3-C4 -1°; C2-C3-C4-F5 -74°; O1-C2-C7-C8 42°; C2-C7-C8-O9 -60°; C7-C8-O9-H21 44°; hydrogen bond O9-H···O1 1.95 Å | 0.00 |
| 2 | O1-C2-C3-C4 -25°; C2-C3-C4-F5 -71°; O1-C2-C7-C8 -23°; C2-C7-C8-O9 171°; C7-C8-O9-H21 -174° | 1.21 |
| 3 | O1-C2-C3-C4 121°; C2-C3-C4-F5 -49°; O1-C2-C7-C8 28°; C2-C7-C8-O9 -58°; C7-C8-O9-H21 48°; hydrogen bond O9-H···O1 1.94 Å | 1.31 |
| 4 | O1-C2-C3-C4 76°; C2-C3-C4-F5 -178°; O1-C2-C7-C8 -10°; C2-C7-C8-O9 168°; C7-C8-O9-H21 -175° | 3.86 |

**C(=C/[C@@H]1CC[C@@H](OCc2ccccc2)S1)/Cc1cc[nH]c1**

| conformer | shape | ΔE (kJ/mol) |
| --- | --- | --- |
| 1 | C1-C2-C3-C4 -147°; C5-C6-O7-C8 172°; C6-O7-C8-C9 -110°; O7-C8-C9-C10 152°; C2-C1-C16-C17 7° | 0.00 |
| 2 | C1-C2-C3-C4 -126°; C5-C6-O7-C8 174°; C6-O7-C8-C9 -100°; O7-C8-C9-C10 -38°; C2-C1-C16-C17 -101° | 1.48 |
| 3 | C1-C2-C3-C4 -130°; C5-C6-O7-C8 -176°; C6-O7-C8-C9 179°; O7-C8-C9-C10 138°; C2-C1-C16-C17 108° | 4.27 |
| 4 | C1-C2-C3-C4 -124°; C5-C6-O7-C8 -177°; C6-O7-C8-C9 174°; O7-C8-C9-C10 159°; C2-C1-C16-C17 100° | 4.52 |
| 5 | C1-C2-C3-C4 -131°; C5-C6-O7-C8 -176°; C6-O7-C8-C9 178°; O7-C8-C9-C10 -58°; C2-C1-C16-C17 119° | 7.11 |